One bond to hydrogen stretched or pressed, calculated positions (Å) and forces (eV/Å, ±0.009). Atoms in the order of the SMILES, hydrogens last

| molecule | bond | relaxed length (Å) | length (Å) | force on H, away from its neighbour (eV/Å) | energy above the relaxed shape (eV) |
| --- | --- | --- | --- | --- | --- |
| CC(=O)c1ccnc(S)n1 | S9–H16 | 1.34 | 1.74 | -3.98 | 1.13 |

## CC(=O)c1ccnc(S)n1

atom x y z Fx Fy Fz
C1 2.35 1.22 -0.37 -0.02 -0.02 -0.03
C2 1.61 0.52 0.73 0.01 0.00 -0.01
O3 2.06 0.38 1.85 0.01 0.00 0.01
C4 0.24 -0.02 0.42 0.00 0.00 0.01
C5 -0.49 -0.68 1.40 0.00 0.00 0.00
C6 -1.74 -1.15 1.03 0.01 0.00 0.00
N7 -2.23 -0.99 -0.20 -0.01 -0.03 0.10
C8 -1.45 -0.33 -1.06 -0.18 -0.09 0.01
S9 -2.02 -0.07 -2.69 -3.33 -1.70 0.53
N10 -0.23 0.16 -0.82 -0.02 0.02 -0.07
H11 1.77 2.07 -0.73 0.00 0.01 0.00
H12 3.31 1.54 0.00 0.01 0.01 0.00
H13 2.47 0.55 -1.22 0.00 0.01 0.01
H14 -0.08 -0.82 2.39 0.00 0.00 0.01
H15 -2.37 -1.68 1.73 0.00 0.01 0.00
H16 -3.54 -0.87 -2.41 3.50 1.80 -0.57